**Conformers of O=[N+]([O-])[C@@H]1CCC[C@H](C(F)F)C1, calculated (gas phase, atoms numbered as in the SMILES, hydrogens last, from a machine-learned potential, ±0.4 kJ/mol)**

conformer: shape | energy above the lowest (kJ/mol)
- 1: O1-N2-C4-C5 63°; C7-C8-C9-F10 60°; N2 on C4 equatorial; C9 on C8 equatorial | 0.00
- 2: O1-N2-C4-C5 165°; C7-C8-C9-F10 -51°; N2 on C4 axial; C9 on C8 axial | 15.51
- 3: O1-N2-C4-C5 -121°; C7-C8-C9-F10 57° | 23.25
- 4: O1-N2-C4-C5 106°; C7-C8-C9-F10 180° | 26.05